# Dissociation curves, calculated (gas phase, molecules kept rigid in the shapes that they have in contact, zero with the same shapes far apart, from a machine-learned potential, ±0.004 eV)

## OC(O)CCl and O, H···O

| distance (Å) | energy (eV) |
| --- | --- |
| 1.56 | -0.164 |
| 1.76 | -0.351 |
| 1.96 | -0.392 |
| 2.16 | -0.370 |
| 2.36 | -0.324 |
| 2.66 | -0.249 |
| 2.96 | -0.184 |
| 3.46 | -0.109 |
| 3.96 | -0.066 |
| 4.96 | -0.027 |
| 5.96 | -0.013 |
| 7.96 | -0.005 |

## CNC and NO, N···H

| distance (Å) | energy (eV) |
| --- | --- |
| 1.46 | -0.106 |
| 1.66 | -0.350 |
| 1.86 | -0.402 |
| 2.06 | -0.374 |
| 2.26 | -0.319 |
| 2.56 | -0.232 |
| 2.86 | -0.163 |
| 3.36 | -0.088 |
| 3.86 | -0.049 |
| 4.86 | -0.018 |
| 5.86 | -0.006 |
| 7.86 | -0.001 |

## FC(F)CCS and Clc1ccccc1, S···C

| distance (Å) | energy (eV) |
| --- | --- |
| 3.32 | -0.099 |
| 3.52 | -0.194 |
| 3.72 | -0.216 |
| 3.92 | -0.204 |
| 4.12 | -0.178 |
| 4.42 | -0.136 |
| 4.72 | -0.100 |
| 5.22 | -0.059 |
| 5.72 | -0.035 |
| 6.72 | -0.013 |
| 7.72 | -0.006 |
| 9.72 | -0.001 |

## O=NCCF and OC=O, O···H

| distance (Å) | energy (eV) |
| --- | --- |
| 1.59 | -0.107 |
| 1.79 | -0.241 |
| 1.99 | -0.270 |
| 2.19 | -0.254 |
| 2.39 | -0.223 |
| 2.69 | -0.173 |
| 2.99 | -0.132 |
| 3.49 | -0.084 |
| 3.99 | -0.055 |
| 4.99 | -0.027 |
| 5.99 | -0.014 |
| 7.99 | -0.006 |